**Bond dissociation enthalpy by substituent, computed (gas phase, 298.15 K, ±0.5 kcal/mol)**

substituent: molecule; product; bond dissociation enthalpy (kcal/mol)
- phenyl: CC(C)c1nccc(-c2ccccc2)n1; CC(C)c1nc[c]c(-c2ccccc2)n1 + [H]; 112.9
- cyclobutyl: CC(C)c1nccc(C2CCC2)n1; CC(C)c1nc[c]c(C2CCC2)n1 + [H]; 114.2
- vinyl: C=Cc1ccnc(C(C)C)n1; C=Cc1[c]cnc(C(C)C)n1 + [H]; 114.3
- H: CC(C)c1ncccn1; CC(C)c1nc[c]cn1 + [H]; 114.5
- acetoxy: CC(=O)Oc1ccnc(C(C)C)n1; CC(=O)Oc1[c]cnc(C(C)C)n1 + [H]; 114.8
- mercapto: CC(C)c1nccc(S)n1; CC(C)c1nc[c]c(S)n1 + [H]; 114.9
- acetamido: CC(=O)Nc1ccnc(C(C)C)n1; CC(=O)Nc1[c]cnc(C(C)C)n1 + [H]; 115.4
- cyanomethyl: CC(C)c1nccc(CC#N)n1; CC(C)c1nc[c]c(CC#N)n1 + [H]; 115.6
- bromo: CC(C)c1nccc(Br)n1; CC(C)c1nc[c]c(Br)n1 + [H]; 115.7
- methoxy: COc1ccnc(C(C)C)n1; COc1[c]cnc(C(C)C)n1 + [H]; 115.9
- cyano: CC(C)c1nccc(C#N)n1; CC(C)c1nc[c]c(C#N)n1 + [H]; 115.9
- acetyl: CC(=O)c1ccnc(C(C)C)n1; CC(=O)c1[c]cnc(C(C)C)n1 + [H]; 116.4
- nitro: CC(C)c1nccc([N+](=O)[O-])n1; CC(C)c1nc[c]c([N+](=O)[O-])n1 + [H]; 116.9
- carboxy: CC(C)c1nccc(C(=O)O)n1; CC(C)c1nc[c]c(C(=O)O)n1 + [H]; 117.2